Conformers, computed (isolated molecules, atoms numbered as in the SMILES, hydrogens last, ±0.1 kcal/mol):

**CN(C)[C@@H]1CCC[C@H]2CSN[C@@]21S(=O)(=O)c1ccccc1**

{"conformer": "1", "shape": "C1-N2-C4-C5 -154°; N11-C12-S13-O14 66°; C12-S13-C16-C17 79°; hydrogen bond N11-H···N2 2.12 Å", "delta_e_kcal_per_mol": 0.00}
{"conformer": "2", "shape": "C1-N2-C4-C5 -31°; N11-C12-S13-O14 161°; C12-S13-C16-C17 100°; hydrogen bond N11-H···N2 2.09 Å", "delta_e_kcal_per_mol": 1.74}
{"conformer": "3", "shape": "C1-N2-C4-C5 41°; N11-C12-S13-O14 63°; C12-S13-C16-C17 84°; hydrogen bond N11-H···N2 2.09 Å", "delta_e_kcal_per_mol": 1.75}
{"conformer": "4", "shape": "C1-N2-C4-C5 37°; N11-C12-S13-O14 160°; C12-S13-C16-C17 101°; hydrogen bond N11-H···N2 2.06 Å", "delta_e_kcal_per_mol": 3.48}
{"conformer": "5", "shape": "C1-N2-C4-C5 -79°; N11-C12-S13-O14 -160°; C12-S13-C16-C17 88°", "delta_e_kcal_per_mol": 3.98}

**CN(C)[C@@H]1CCC[C@H]2CSN[C@]21S(=O)(=O)c1ccccc1**

{"conformer": "1", "shape": "C1-N2-C4-C5 -15°; N11-C12-S13-O14 -48°; C12-S13-C16-C17 113°; N2 on C4 equatorial; C9 on C8 axial; N11 on C12 equatorial; S13 on C12 axial; hydrogen bond N11-H···O14 2.20 Å", "delta_e_kcal_per_mol": 0.00}
{"conformer": "2", "shape": "C1-N2-C4-C5 -88°; N11-C12-S13-O14 49°; C12-S13-C16-C17 80°; N2 on C4 equatorial; C9 on C8 axial; N11 on C12 equatorial; S13 on C12 axial; hydrogen bond N11-H···N2 2.28 Å", "delta_e_kcal_per_mol": 0.31}
{"conformer": "3", "shape": "C1-N2-C4-C5 26°; N11-C12-S13-O14 156°; C12-S13-C16-C17 113°; N2 on C4 equatorial; C9 on C8 axial; N11 on C12 equatorial; S13 on C12 axial", "delta_e_kcal_per_mol": 2.21}
{"conformer": "4", "shape": "C1-N2-C4-C5 36°; N11-C12-S13-O14 180°; C12-S13-C16-C17 -103°", "delta_e_kcal_per_mol": 2.25}

**CN(C)[C@@H]1CCC[C@@H]2SCC[C@@H]21**

{"conformer": "1", "shape": "C1-N2-C4-C5 -175°; N2 on C4 equatorial; S9 on C8 equatorial; C11 on C12 axial", "delta_e_kcal_per_mol": 0.00}
{"conformer": "2", "shape": "C1-N2-C4-C5 -87°; N2 on C4 equatorial; S9 on C8 equatorial; C11 on C12 axial", "delta_e_kcal_per_mol": 1.65}
{"conformer": "3", "shape": "C1-N2-C4-C5 -176°; N2 on C4 equatorial; S9 on C8 equatorial; C11 on C12 axial", "delta_e_kcal_per_mol": 2.08}
{"conformer": "4", "shape": "C1-N2-C4-C5 -177°", "delta_e_kcal_per_mol": 3.40}
{"conformer": "5", "shape": "C1-N2-C4-C5 -83°", "delta_e_kcal_per_mol": 6.12}

**CN(C)[C@@H]1CCC[C@H]2SCC[C@H]12**

{"conformer": "1", "shape": "C1-N2-C4-C5 -150°; N2 on C4 axial; S9 on C8 equatorial; C11 on C12 equatorial", "delta_e_kcal_per_mol": 0.00}
{"conformer": "2", "shape": "C1-N2-C4-C5 170°; N2 on C4 axial; S9 on C8 equatorial; C11 on C12 equatorial", "delta_e_kcal_per_mol": 1.26}
{"conformer": "3", "shape": "C1-N2-C4-C5 -79°; N2 on C4 axial; S9 on C8 equatorial; C11 on C12 equatorial", "delta_e_kcal_per_mol": 1.40}
{"conformer": "4", "shape": "C1-N2-C4-C5 77°; N2 on C4 axial; S9 on C8 equatorial; C11 on C12 equatorial", "delta_e_kcal_per_mol": 2.91}

**CN(C)[C@@H]1CCCC[C@@H](NC(=O)N[C@@H]2CC[C@H](N)OC2)CC1**

{"conformer": "1", "shape": "C1-N2-C4-C5 -144°; C8-C9-N10-C11 -167°; C9-N10-C11-O12 -157°; N10-C11-N13-C14 168°; C11-N13-C14-C15 -71°; N13 on C14 axial; N18 on C17 equatorial", "delta_e_kcal_per_mol": 0.00}
{"conformer": "2", "shape": "C1-N2-C4-C5 -57°; C8-C9-N10-C11 -159°; C9-N10-C11-O12 11°; N10-C11-N13-C14 -177°; C11-N13-C14-C15 -96°; N13 on C14 axial; N18 on C17 equatorial", "delta_e_kcal_per_mol": 0.23}
{"conformer": "3", "shape": "C1-N2-C4-C5 -169°; C8-C9-N10-C11 -159°; C9-N10-C11-O12 176°; N10-C11-N13-C14 166°; C11-N13-C14-C15 -71°; N13 on C14 axial; N18 on C17 equatorial", "delta_e_kcal_per_mol": 1.10}
{"conformer": "4", "shape": "C1-N2-C4-C5 -144°; C8-C9-N10-C11 57°; C9-N10-C11-O12 -166°; N10-C11-N13-C14 164°; C11-N13-C14-C15 -66°; N13 on C14 axial; N18 on C17 equatorial", "delta_e_kcal_per_mol": 1.91}
{"conformer": "5", "shape": "C1-N2-C4-C5 -57°; C8-C9-N10-C11 63°; C9-N10-C11-O12 9°; N10-C11-N13-C14 -168°; C11-N13-C14-C15 -157°; N13 on C14 axial; N18 on C17 equatorial", "delta_e_kcal_per_mol": 3.07}

**CN(C)[C@@H]1CCCC[C@@H](NC(=O)N[C@H]2CC[C@H](N)OC2)CC1**

{"conformer": "1", "shape": "C1-N2-C4-C5 62°; C8-C9-N10-C11 -81°; C9-N10-C11-O12 -12°; N10-C11-N13-C14 168°; C11-N13-C14-C15 165°; N13 on C14 equatorial; N18 on C17 equatorial", "delta_e_kcal_per_mol": 0.00}
{"conformer": "2", "shape": "C1-N2-C4-C5 53°; C8-C9-N10-C11 -154°; C9-N10-C11-O12 161°; N10-C11-N13-C14 -169°; C11-N13-C14-C15 76°; N13 on C14 equatorial; N18 on C17 equatorial", "delta_e_kcal_per_mol": 0.61}
{"conformer": "3", "shape": "C1-N2-C4-C5 -75°; C8-C9-N10-C11 -73°; C9-N10-C11-O12 -13°; N10-C11-N13-C14 169°; C11-N13-C14-C15 163°; N13 on C14 equatorial; N18 on C17 equatorial", "delta_e_kcal_per_mol": 0.83}
{"conformer": "4", "shape": "C1-N2-C4-C5 58°; C8-C9-N10-C11 -164°; C9-N10-C11-O12 12°; N10-C11-N13-C14 -25°; C11-N13-C14-C15 170°; N13 on C14 axial; N18 on C17 axial", "delta_e_kcal_per_mol": 1.18}
{"conformer": "5", "shape": "C1-N2-C4-C5 -72°; C8-C9-N10-C11 -81°; C9-N10-C11-O12 -14°; N10-C11-N13-C14 22°; C11-N13-C14-C15 61°; N13 on C14 axial; N18 on C17 axial", "delta_e_kcal_per_mol": 1.80}